Reaction thermochemistry (calculated, gas phase, 298.15 K, from a machine-learned potential, ±2 kJ/mol):

{"reaction": "SC1=CCCC1 + hydrogen bromide, Br → SC1(Br)CCCC1", "type": "addition of hydrogen bromide to the C=C bond", "heat_of_reaction_kj_per_mol": -56.6, "delta_g_kj_per_mol": -10.3, "log10_k": 1.8}
{"reaction": "SC1=CCCC1 + water, O → OC1(S)CCCC1", "type": "addition of water to the C=C bond", "heat_of_reaction_kj_per_mol": -41.6, "delta_g_kj_per_mol": 5.5, "log10_k": -1.0}
{"reaction": "SC1=CCCC1 + hydrogen, [H][H] → mercaptocyclopentane, SC1CCCC1", "type": "hydrogenation of the C=C bond", "heat_of_reaction_kj_per_mol": -103.4, "delta_g_kj_per_mol": -67.3, "log10_k": 11.8}
{"reaction": "SC1=CCCC1 + bromine, BrBr → SC1(Br)CCCC1Br", "type": "addition of bromine to the C=C bond", "heat_of_reaction_kj_per_mol": -103.9, "delta_g_kj_per_mol": -54.2, "log10_k": 9.5}
{"reaction": "SC1=CCCC1 + hydrogen bromide, Br → SC1CCCC1Br", "type": "addition of hydrogen bromide to the C=C bond", "heat_of_reaction_kj_per_mol": -61.0, "delta_g_kj_per_mol": -16.2, "log10_k": 2.8}
{"reaction": "SC1=CCCC1 + hydrogen chloride, Cl → SC1(Cl)CCCC1", "type": "addition of hydrogen chloride to the C=C bond", "heat_of_reaction_kj_per_mol": -49.0, "delta_g_kj_per_mol": -3.0, "log10_k": 0.5}
{"reaction": "SC1=CCCC1 + hydrogen chloride, Cl → SC1CCCC1Cl", "type": "addition of hydrogen chloride to the C=C bond", "heat_of_reaction_kj_per_mol": -52.3, "delta_g_kj_per_mol": -7.9, "log10_k": 1.4}
{"reaction": "SC1=CCCC1 + water, O → OC1CCCC1S", "type": "addition of water to the C=C bond", "heat_of_reaction_kj_per_mol": -36.6, "delta_g_kj_per_mol": 10.8, "log10_k": -1.9}